Conformers of N#CC/C=N/C(=O)Cc1ccccc1, calculated (isolated molecules, atoms numbered as in the SMILES, hydrogens last, ±0.4 kJ/mol)

conformer: shape | energy above the lowest (kJ/mol)
1: C2-C3-C4-N5 -119°; C4-N5-C6-O7 88°; N5-C6-C8-C9 72°; C6-C8-C9-C10 77° | 0.00
2: C2-C3-C4-N5 133°; C4-N5-C6-O7 75°; N5-C6-C8-C9 66°; C6-C8-C9-C10 73° | 4.05
3: C2-C3-C4-N5 -130°; C4-N5-C6-O7 49°; N5-C6-C8-C9 -82°; C6-C8-C9-C10 108° | 7.73